Computed isomers (gas phase, 298.15 K)

C14H21N3O4 (±0.9 kcal/mol)

| isomer | relative enthalpy (kcal/mol) |
| --- | --- |
| C=Cc1nonc1C[C@@H](C[C@@H]1NCCC[C@@H]1O)C(=O)OC | 44.5 |
| CC(C)(C)CO[C@@H]1C[C@@H]1OC(=O)N(C=O)Cc1ncc[nH]1 | 0.0 |

C5H7ClO3 (±0.19 kcal/mol)

| isomer | relative enthalpy (kcal/mol) |
| --- | --- |
| O=C(/C=C\[C@@H](O)Cl)CO | 0.4 |
| O=C(/C=C/[C@@H](O)Cl)CO | 0.0 |

C16H22N4OSSi (±0.3 kcal/mol)

| isomer | relative enthalpy (kcal/mol) |
| --- | --- |
| C#Cc1ccc(NC(=O)N[C@@]23C[C@@H]([Si](C)(C)C)CC[C@@H]2S3)nn1 | 1.3 |
| C#Cc1ccc(NC(=O)N[C@@]23C[C@@H]([Si](C)(C)C)CC[C@H]2S3)nn1 | 29.3 |
| C#Cc1ccc(NC(=O)N[C@@]23C[C@H]([Si](C)(C)C)CC[C@H]2S3)nn1 | 28.5 |
| C#Cc1ccc(NC(=O)N[C@@]23C[C@H]([Si](C)(C)C)CC[C@@H]2S3)nn1 | 0.0 |

C9H11ClO2S (±0.6 kcal/mol)

| isomer | relative enthalpy (kcal/mol) |
| --- | --- |
| C[S@@](=O)[C@@H](Cl)COc1ccccc1 | 30.8 |
| C[C@@H](Cc1cccs1)OC(=O)CCl | 0.0 |
| COC(=O)[C@@H](Cl)CCc1cccs1 | 2.4 |

C3H3ClN4O (±0.4 kcal/mol)

| isomer | relative enthalpy (kcal/mol) |
| --- | --- |
| O/N=C\n1ncnc1Cl | 62.4 |
| NC(=O)n1cnc(Cl)n1 | 0.0 |

C13H21N5O3S (±0.3 kcal/mol)

| isomer | relative enthalpy (kcal/mol) |
| --- | --- |
| COC(=O)N1C[C@@H]2CCN[C@@H]2[C@@H]1[C@H](CCc1ncsn1)NO | 1.2 |
| COC(=O)N1C[C@@H]2CCN[C@@H]2[C@H]1[C@H](CCc1ncsn1)NO | 0.0 |
| COC(=O)N1C[C@@H]2CCN[C@@H]2[C@@H]1[C@@H](CCc1ncsn1)NO | 1.9 |
| COC(=O)N1C[C@@H]2CCN[C@@H]2[C@H]1[C@@H](CCc1ncsn1)NO | 0.4 |